## Proton affinities of COC(=O)c1cc(S(C)(=O)=O)no1 (computed, gas phase, 298.15 K, machine-learned potential, ±2 kJ/mol)

ion formed,atom,proton affinity (kJ/mol)
COC(=O)c1cc(S(C)(=O)=O)[nH+]o1,N,816.7
COC(=[OH+])c1cc(S(C)(=O)=O)no1,O,792.3
COC(=O)c1cc(S(C)(=O)=[OH+])no1,O,786.4
C[OH+]C(=O)c1cc(S(C)(=O)=O)no1,O,707.3